Isomers, computed (isolated molecules, 298.15 K, ±1.1 kJ/mol)

C13H12O2

isomer,ΔH relative to the lowest isomer listed (kJ/mol)
C#CCCC(=O)/C=C\Oc1ccccc1,5
C#CCCC(=O)/C=C/Oc1ccccc1,0

C11H9NO3

isomer,ΔH relative to the lowest isomer listed (kJ/mol)
N#Cc1ccc(/C=C\C(=O)OCO)cc1,20
N#Cc1ccc(/C=C/C(=O)OCO)cc1,0

C7H12S3

isomer,ΔH relative to the lowest isomer listed (kJ/mol)
C1CS[C@H]2SCSC[C@@H]2C1,10
C1CS[C@H]2SCC[C@H]2CS1,0

C13H14F2O2

isomer,ΔH relative to the lowest isomer listed (kJ/mol)
C=C[C@H](O/C=C/C(F)F)c1ccc(OC)cc1,0
C=C[C@H](O/C=C\C(F)F)c1ccc(OC)cc1,6